Computed binding of pairs of molecules (isolated molecules, best geometry found, against the relaxed molecules far apart, from a machine-learned potential, ±0.1 kcal/mol):

pair	binding energy (kcal/mol)
COC(=N)CCl with CN (methylamine)	4.5